**Computed reaction energies (isolated molecules, 298.15 K, machine-learned potential, ±3 kJ/mol)**

reaction,ΔH (kJ/mol),ΔG (kJ/mol)
CC(=O)C(=O)CC=O + [H][H] ⇌ CC(O)C(=O)CC=O,-76.0,-37.3
CC(=O)C(=O)CC=O + C#N ⇌ CC(=O)C(=O)CC(O)C#N,-60.9,-11.8
CC(=O)C(=O)CC=O + OO ⇌ CC(=O)C(=O)CC(=O)O + O,-369.9,-363.7
CC(=O)C(=O)CC=O + ClCl ⇌ O=CCC(=O)C(=O)CCl + Cl,-97.4,-94.4